## Enthalpies of isomers, calculated (isolated molecules, 298.15 K)

### C14H17FO2 (±0.3 kcal/mol)

| isomer | ΔH relative to the lowest isomer listed (kcal/mol) |
| --- | --- |
| CC(C)(C)/C=C/C(=O)OCc1ccc(F)cc1 | 0.0 |
| CC(C)(C)/C=C\C(=O)OCc1ccc(F)cc1 | 5.3 |

### C12H14 (±0.2 kcal/mol)

| isomer | ΔH relative to the lowest isomer listed (kcal/mol) |
| --- | --- |
| C#CC[C@H]1CCC=C[C@@H]1C#CC | 0.0 |
| C#CC[C@H]1CCC=C[C@H]1C#CC | 0.3 |

### C11H15OP (±0.2 kcal/mol)

| isomer | ΔH relative to the lowest isomer listed (kcal/mol) |
| --- | --- |
| CP(C)/C=C/[C@H](O)c1ccccc1 | 0.0 |
| CP(C)/C=C\[C@H](O)c1ccccc1 | 0.2 |

### C7H14NOPS (±0.5 kcal/mol)

| isomer | ΔH relative to the lowest isomer listed (kcal/mol) |
| --- | --- |
| CP(C)[C@]12CCS[C@H]1NCO2 | 0.0 |
| CP(C)N1OC[C@H]2CCS[C@H]21 | 24.9 |
| CP(C)[C@H]1CSC[C@@H]1/C=N/O | 27.6 |

### C6H7FO2 (±0.4 kcal/mol)

| isomer | ΔH relative to the lowest isomer listed (kcal/mol) |
| --- | --- |
| O[C@H](F)Cc1ccco1 | 0.0 |
| O[C@H](CF)c1ccco1 | 10.8 |
| O=C(O)CC#CCCF | 17.8 |
| C#CC[C@H](F)OC(C)=O | 19.2 |
| C#C[C@H](CF)OC(C)=O | 28.6 |
| COC(=O)CC#CCF | 31.9 |
| C=C(C=O)CO/C=C\F | 39.4 |
| O=C=C(CF)C[C@H]1CO1 | 43.0 |

### C9H10S (±0.2 kcal/mol)

| isomer | ΔH relative to the lowest isomer listed (kcal/mol) |
| --- | --- |
| C#C/C=C\SC(C=C)C=C | 0.0 |
| C#C/C=C/SC(C=C)C=C | 0.8 |

### C8H14BrClO (±0.2 kcal/mol)

| isomer | ΔH relative to the lowest isomer listed (kcal/mol) |
| --- | --- |
| OC[C@H]1C[C@H](Br)CCC[C@H]1Cl | 0.0 |
| OC[C@H]1C[C@H](Br)CCC[C@@H]1Cl | 0.2 |
| OC[C@H]1C[C@@H](Br)CCC[C@@H]1Cl | 0.3 |
| OC[C@H]1C[C@@H](Br)CCC[C@H]1Cl | 0.3 |

### C8H17NO (±0.2 kcal/mol)

| isomer | ΔH relative to the lowest isomer listed (kcal/mol) |
| --- | --- |
| CC(C)[C@H]1CCC[C@@H](O)N1 | 0.0 |
| CC(C)[C@H]1CCC[C@H](O)N1 | 3.8 |